Calculated geometry (isolated molecules, Å, at the energy minimum)

24
C9H10F2N2O
C -0.44 0.66 -0.15
N 1.60 -0.56 -0.50
H 1.34 1.55 -0.31
H -0.73 4.43 1.58
H -1.02 2.72 1.94
C -0.33 3.42 1.47
C 2.30 -1.68 -0.68
O -1.65 0.72 0.02
H -2.48 -1.24 -0.57
C 0.35 -3.03 -0.54
C -0.40 -1.88 -0.34
C 0.28 -0.65 -0.33
H 2.33 -3.82 -0.86
C -0.16 3.07 0.00
C -1.89 -2.01 -0.11
C 1.72 -2.94 -0.71
H -1.12 3.13 -0.51
H -0.14 -3.99 -0.56
F -2.31 -3.22 -0.57
H 3.37 -1.55 -0.81
H 0.53 3.77 -0.49
N 0.36 1.74 -0.20
H 0.62 3.37 1.99
F -2.13 -2.01 1.23
SMILES: CCNC(=O)c1ncccc1C(F)F

20
C5H9N5O
N 0.34 -0.68 1.00
C 2.26 0.74 -2.14
N 0.71 0.77 -0.74
H 0.26 -1.77 2.74
H -0.94 -0.49 2.60
N 1.48 1.79 -2.53
H -2.16 -1.79 0.86
O -1.18 0.95 0.52
N -0.50 2.67 -1.54
C -1.46 -2.29 1.53
C 0.52 1.78 -1.63
H -2.03 -2.72 2.36
C -0.44 -1.29 2.06
H 3.15 0.45 -2.66
H -1.26 2.41 -0.93
H 1.19 -1.10 0.65
N 1.85 0.08 -1.08
H -0.97 -3.10 0.99
H -0.68 3.22 -2.36
C -0.14 0.36 0.31
SMILES: CCNC(=O)n1ncnc1N

24
C7H11N3O2S
H -0.46 -3.58 -1.61
S 2.30 -0.04 1.89
H -2.67 2.35 1.06
N 3.87 0.54 1.66
H -2.21 -3.28 -1.67
N 4.02 1.03 0.49
H -1.90 -1.05 -0.65
C -1.04 -1.56 -1.11
C 0.46 0.14 -0.27
N 0.21 -1.28 -0.41
C 1.82 0.38 0.32
C 2.91 0.96 -0.29
C -1.29 -3.06 -1.13
C -0.57 0.85 0.61
H 2.94 1.34 -1.30
H -0.94 -1.18 -2.13
O -0.80 2.09 0.20
H -1.78 3.82 0.57
H 0.44 0.59 -1.26
H -1.40 -3.44 -0.12
C -1.70 2.84 1.03
H 0.16 -1.69 0.52
H -1.30 2.91 2.04
O -1.08 0.34 1.57
SMILES: CCN[C@@H](C(=O)OC)c1cnns1

40
C13H20N6O
H -2.23 -0.64 1.24
H 1.30 -3.07 0.65
C 0.32 -1.31 0.73
C -0.73 2.22 0.95
C 1.62 -0.60 1.08
H -0.13 -4.32 -0.70
C -0.52 -0.43 -1.45
C -1.72 0.07 0.58
H 0.99 -0.03 -4.23
H 1.56 -0.32 -1.65
N -1.54 -0.32 -2.27
H -0.28 4.03 -1.86
C 0.55 4.20 1.41
C 0.29 -0.14 -3.42
H 0.95 5.48 -0.27
H -0.67 -4.38 1.77
C 0.48 4.57 0.07
H 2.94 -1.44 -0.23
O -1.30 1.09 1.48
N 0.66 -0.33 -2.12
H -2.10 -4.57 0.76
C -0.52 -3.45 -0.18
H -2.41 0.44 -0.17
H 1.37 0.42 1.39
C -0.05 3.03 1.85
N -0.62 -0.55 -0.08
H 1.08 4.83 2.12
H -0.21 -1.43 1.68
C -0.21 3.76 -0.82
C -1.31 -3.88 1.05
H -1.35 1.97 -1.11
N 2.56 -0.52 -0.04
H 3.33 0.08 0.19
H 2.05 -1.11 1.95
N 0.63 -2.57 0.08
H -1.78 -3.03 1.54
H -0.00 2.73 2.89
C -0.82 2.58 -0.40
H -1.17 -2.93 -0.89
N -1.01 -0.11 -3.54
SMILES: CCN[C@@H](CN)N(COc1ccccc1)c1nnc[nH]1

31
C9H13F3N4O2
H 0.09 0.96 2.93
F -0.55 -0.86 -3.54
H -0.91 -3.71 2.49
C 1.13 0.91 -2.23
N 0.92 0.83 -0.14
C 0.70 0.26 1.19
O 1.18 0.54 -3.55
C 0.71 -0.68 -3.91
H 1.28 2.84 0.37
C 1.37 2.21 -1.79
N 0.18 -1.07 0.98
N 0.87 0.06 -1.25
H 1.60 3.08 -2.37
H 1.66 0.19 1.71
C -0.23 -3.35 1.72
N -0.12 1.15 1.96
H -1.67 2.54 0.20
H -1.92 0.03 1.94
H -2.01 1.69 2.53
O 0.42 -1.56 3.17
C 1.22 2.11 -0.42
H 0.11 -1.40 0.03
H -3.11 1.52 0.35
H 0.67 -3.96 1.74
C -2.02 1.53 0.39
H -0.70 -3.45 0.75
C 0.15 -1.93 2.04
F 1.43 -1.67 -3.41
H -1.66 0.88 -0.40
F 0.78 -0.73 -5.23
C -1.57 1.05 1.76
SMILES: CCN[C@@H](NC(C)=O)n1ccc(OC(F)(F)F)n1

42
C12H21F3N2O3S
N -1.70 0.50 -0.13
C 2.35 -0.56 -1.51
H -1.70 0.93 0.78
H -0.34 2.61 -0.39
O 0.91 2.06 -1.96
H -0.41 0.10 -1.67
H 1.19 2.77 2.03
H -1.49 -1.88 -0.39
H 0.77 2.92 -2.36
C -0.22 -3.80 -1.50
N 0.38 0.91 1.48
C -0.44 -1.58 -0.36
C 2.10 0.16 -0.18
F -1.54 -3.88 -1.68
H -4.85 0.20 -0.21
F 0.05 -4.41 -0.33
H 1.81 -0.10 -2.34
C 0.70 0.77 0.05
H 2.35 1.45 2.12
F 0.36 -4.52 -2.46
H 1.40 2.79 -0.09
C -0.45 -0.06 -0.59
O -2.84 -0.25 -1.93
H 0.36 -0.02 1.86
C -4.08 0.97 -0.28
C 0.97 1.52 3.76
C 0.24 -2.35 -1.50
H 2.30 -0.54 0.63
H -0.06 1.82 3.95
H -4.44 1.73 -0.97
H 2.82 0.97 -0.10
H 1.63 2.12 4.38
C 1.30 1.71 2.29
H 3.41 -0.50 -1.75
H 1.08 0.48 4.04
O 0.10 -1.86 0.92
H -0.12 -1.94 -2.44
H 0.13 -2.81 1.05
C 0.64 2.17 -0.57
S 2.05 -2.34 -1.49
C -2.83 0.35 -0.86
H -3.92 1.41 0.70
SMILES: CCN[C@@]1(CO)CCS[C@@H](C(F)(F)F)[C@@H](O)[C@H]1NC(C)=O